Geometry and vibrations (calculated, isolated molecules, Å, at the energy minimum):

CNc1ncnnc1NN, C4H8N6:

Harmonic vibrations (cm^-1): 107, 120, 153, 173, 202, 235, 258, 316, 370, 474, 486, 528, 614, 622, 678, 721, 803, 853, 921, 960, 993, 1073, 1114, 1140, 1159, 1186, 1253, 1303, 1334, 1368, 1417, 1442, 1467, 1490, 1492, 1516, 1554, 1616, 1627, 1709, 3045, 3125, 3161, 3207, 3458, 3542, 3552, 3612
Zero-point energy: 380.1 kJ/mol
Entropy at 298.15 K (vibrations below 60 cm^-1 counted as 60): 395.3 J/(mol K)
Rotational constants (GHz): 1.854, 1.285, 0.767

18
C4H8N6
N -1.962 0.596 0.443
N -0.024 0.802 1.732
H -1.771 1.015 2.639
C 0.082 -0.267 -0.444
H 3.247 -1.044 -1.028
H -2.369 -0.802 -2.457
H 1.856 0.222 0.342
N -0.818 1.341 2.776
H 2.168 -0.325 -2.247
N -2.582 0.175 -0.691
H 0.582 0.084 2.104
H 1.855 -1.950 -1.643
C -0.684 0.375 0.583
C -1.848 -0.454 -1.576
C 2.218 -0.965 -1.365
N -0.518 -0.701 -1.526
H -0.849 2.342 2.629
N 1.417 -0.445 -0.271

CNc1ncns1, C3H5N3S:

Harmonic vibrations (cm^-1): 105, 146, 195, 285, 396, 484, 556, 607, 660, 690, 766, 885, 934, 1059, 1154, 1168, 1245, 1302, 1318, 1423, 1470, 1499, 1507, 1526, 1611, 3022, 3090, 3152, 3223, 3637
Zero-point energy: 234.0 kJ/mol
Entropy at 298.15 K (vibrations below 60 cm^-1 counted as 60): 341.4 J/(mol K)
Rotational constants (GHz): 5.123, 1.942, 1.424

12
C3H5N3S
H 0.230 1.993 -1.337
C -0.050 -0.253 0.325
H -1.484 1.866 -1.778
N -0.171 -0.748 1.536
C 0.869 -1.602 1.742
H -1.565 1.032 0.419
S 1.356 -0.860 -0.483
H -0.367 0.587 -2.238
H 0.949 -2.121 2.686
N -0.931 0.605 -0.234
C -0.611 1.306 -1.456
N 1.775 -1.805 0.818

CNc1ncoc1SC, C5H8N2OS:

Harmonic vibrations (cm^-1): 54, 80, 115, 147, 152, 179, 256, 285, 361, 463, 533, 616, 628, 711, 736, 768, 863, 950, 974, 989, 1016, 1094, 1121, 1158, 1191, 1198, 1320, 1348, 1403, 1452, 1473, 1475, 1490, 1500, 1525, 1548, 1666, 3020, 3052, 3115, 3149, 3157, 3158, 3278, 3585
Zero-point energy: 349.0 kJ/mol
Entropy at 298.15 K (vibrations below 60 cm^-1 counted as 60): 409.4 J/(mol K)
Rotational constants (GHz): 2.062, 1.101, 0.796

17
C5H8N2OS
C 1.943 0.416 2.307
H 1.624 -0.619 2.228
S 1.824 1.235 0.694
C -0.640 -1.625 -2.171
H -0.673 -0.927 -3.011
N -1.827 0.331 -0.478
H -0.127 -2.531 -2.481
O -0.809 1.892 0.745
C -1.940 1.411 0.227
H 1.049 -1.025 -1.105
H -1.660 -1.878 -1.897
N 0.047 -1.084 -1.009
H 2.991 0.455 2.597
H 1.345 0.944 3.044
C 0.170 1.000 0.309
C -0.474 0.047 -0.428
H -2.844 1.959 0.430

CNc1ncsc1S(=O)(=O)[C@@H](OC(F)(F)F)SC, C7H9F3N2O3S3:

Harmonic vibrations (cm^-1): 24, 31, 43, 48, 66, 87, 109, 128, 133, 145, 153, 172, 198, 214, 224, 232, 282, 302, 332, 353, 369, 458, 471, 491, 496, 540, 574, 600, 628, 636, 669, 704, 717, 731, 742, 792, 833, 846, 881, 890, 977, 987, 1005, 1068, 1096, 1118, 1156, 1173, 1198, 1202, 1220, 1257, 1298, 1306, 1343, 1363, 1370, 1385, 1445, 1465, 1473, 1492, 1494, 1500, 1526, 1633, 3041, 3066, 3083, 3123, 3160, 3160, 3181, 3227, 3593
Zero-point energy: 469.7 kJ/mol
Entropy at 298.15 K (vibrations below 60 cm^-1 counted as 60): 596.1 J/(mol K)
Rotational constants (GHz): 0.432, 0.287, 0.243

27
C7H9F3N2O3S3
F -0.513 0.917 -2.098
O 1.311 1.313 -0.879
C -2.971 -2.539 0.109
C 1.499 -0.027 -0.430
S 3.189 -0.590 -0.535
H -3.631 -2.570 0.977
C -0.806 0.381 1.049
H -3.680 2.211 0.536
F 1.400 0.854 -3.057
H 0.899 -0.733 -1.007
S -1.333 2.015 1.153
C -2.872 1.502 0.634
O 1.510 0.869 2.050
N -1.771 -1.762 0.361
H -3.520 -2.111 -0.724
C 4.062 0.728 0.338
H 5.110 0.586 0.085
H -0.981 -2.225 0.780
H 3.732 1.696 -0.025
C -1.846 -0.435 0.608
F 0.621 2.733 -2.345
O 0.830 -1.493 1.595
S 0.819 -0.098 1.256
N -3.025 0.228 0.388
H -2.669 -3.550 -0.147
H 3.919 0.655 1.410
C 0.714 1.446 -2.083

CNc1nn(B(O)OC(=O)n2cc(Br)cn2)nc1OC(F)(F)F, C8H7BBrF3N6O4:

Harmonic vibrations (cm^-1): 8, 12, 27, 46, 47, 68, 75, 87, 111, 134, 138, 152, 157, 180, 199, 262, 270, 282, 295, 303, 335, 353, 401, 436, 458, 482, 496, 532, 539, 580, 593, 599, 603, 625, 627, 649, 665, 701, 734, 761, 766, 770, 840, 870, 885, 947, 954, 970, 986, 1034, 1089, 1110, 1153, 1176, 1182, 1211, 1231, 1250, 1258, 1268, 1282, 1302, 1313, 1368, 1390, 1424, 1437, 1456, 1464, 1477, 1497, 1518, 1530, 1573, 1605, 1653, 1866, 3020, 3113, 3158, 3265, 3293, 3618, 3835
Zero-point energy: 499.0 kJ/mol
Entropy at 298.15 K (vibrations below 60 cm^-1 counted as 60): 644.1 J/(mol K)
Rotational constants (GHz): 0.275, 0.125, 0.107

30
C8H7BBrF3N6O4
F 0.639 -3.153 4.227
N 1.335 -0.045 1.655
H 3.437 0.762 0.846
H -2.915 -0.030 -0.445
N -0.361 0.959 0.540
H -2.445 -1.028 1.923
C -0.286 -0.748 -3.366
N 0.430 1.052 -2.387
N 0.974 0.873 0.743
B 1.963 1.510 -0.119
O -0.167 3.244 -2.251
C -3.116 0.399 0.540
O 1.537 2.489 -1.007
H -1.289 1.242 -3.629
C -0.537 0.590 -3.223
C 1.091 -2.239 3.392
H 1.363 -1.953 -2.425
F 2.008 -1.513 4.008
C 0.854 -1.016 -2.572
C -0.881 0.084 1.378
N 1.279 0.085 -1.981
C 0.538 2.365 -1.870
H -4.138 0.177 0.830
N -2.220 -0.116 1.562
Br -1.242 -1.967 -4.397
O 0.014 -1.495 3.011
O 3.273 1.374 0.123
C 0.196 -0.534 2.062
H -2.996 1.477 0.472
F 1.663 -2.846 2.361